Reaction thermochemistry (calculated, isolated molecules, 298.15 K, ±0.6 to 1.3 kcal/mol):

reaction: reaction enthalpy (kcal/mol)
- C=CC(SC=CC(C)=O)c1cccs1 + water, O → C=CC(SC=CC(C)(O)O)c1cccs1: -1.7
- C=CC(SC=CC(C)=O)c1cccs1 + hydroxylamine, NO → C=CC(SC=CC(C)=NO)c1cccs1 + water, O: -11.0
- C=CC(SC=CC(C)=O)c1cccs1 + methanol, CO → C=CC(SC=CC(C)(O)OC)c1cccs1: -5.0
- C=CC(SC=CC(C)=O)c1cccs1 + chlorine, ClCl → C=CC(SC=CC(C)=O)c1cc(Cl)cs1 + hydrogen chloride, Cl: -27.1
- Cc1cc(C=NO)c(Br)c2cncc(NC(=O)c3cccnc3)c12 + hydrogen, [H][H] → Cc1cc(CNO)c(Br)c2cncc(NC(=O)c3cccnc3)c12: -13.0
- Cc1cc(C=NO)c(Br)c2cncc(NC(=O)c3cccnc3)c12 + nitric acid, O[N+](=O)[O-] → Cc1c([N+](=O)[O-])c(C=NO)c(Br)c2cncc(NC(=O)c3cccnc3)c12 + water, O: -20.7
- Cc1cc(C=NO)c(Br)c2cncc(NC(=O)c3cccnc3)c12 + methane, C → Cc1cc(C=NO)c(Br)c2cncc(NC=O)c12 + 3-methylpyridine, Cc1cccnc1: 8.1
- Cc1cc(C=NO)c(Br)c2cncc(NC(=O)c3cccnc3)c12 + chlorine, ClCl → Cc1c(Cl)c(C=NO)c(Br)c2cncc(NC(=O)c3cccnc3)c12 + hydrogen chloride, Cl: -22.9
- CC(=O)NC(=O)NC(N)=O + methane, C → ethane, CC + NC(=O)NC(=O)NC=O: 10.1
- CC(=O)NC(=O)NC(N)=O + chlorine, ClCl → NC(=O)NC(=O)NC(=O)CCl + hydrogen chloride, Cl: -18.5
- CC(=O)NC(=O)NC(N)=O + water, O → acetamide, CC(N)=O + NC(=O)NC(=O)O: 1.1
- CC(=O)NC(=O)NC(N)=O + water, O → acetic acid, CC(=O)O + NC(=O)NC(N)=O: 0.9
- CS(=O)(=O)C(=NO)c1cn[nH]c1 + chlorine, ClCl → CS(=O)(=O)C(=NO)c1cn[nH]c1Cl + hydrogen chloride, Cl: -22.6
- CS(=O)(=O)C(=NO)c1cn[nH]c1 + chlorine, ClCl → CS(=O)(=O)C(=NO)c1c[nH]nc1Cl + hydrogen chloride, Cl: -24.5
- CS(=O)(=O)C(=NO)c1cn[nH]c1 + nitric acid, O[N+](=O)[O-] → CS(=O)(=O)C(=NO)c1c[nH]nc1[N+](=O)[O-] + water, O: -22.0
- CS(=O)(=O)C(=NO)c1cn[nH]c1 + hydrogen, [H][H] → CS(=O)(=O)C(NO)c1cn[nH]c1: -16.9